# Deprotonation enthalpies, calculated (gas phase, 298.15 K, from a machine-learned potential, ±1.9 kJ/mol)

## CC(=O)N(C)CCO

ion formed: atom, deprotonation enthalpy (kJ/mol)
CC(=O)N(C)CC[O-]: O, 1530.8
[CH2-]C(=O)N(C)CCO: C, 1536.0

## CC(=O)N(C)CCc1ccccc1

[CH2-]C(=O)N(C)CCc1ccccc1: C, 1562.6

## CC(=O)N(C)CF

[CH2-]C(=O)N(C)CF: C, 1543.5

## CC(=O)N(C)CN

[CH2-]C(=O)N(C)CN: C, 1558.0
CC(=O)N(C)C[NH-]: N, 1590.1

## CC(=O)N(C)CN(C)C

[CH2-]C(=O)N(C)CN(C)C: C, 1562.7